# Enthalpies of isomers (computed, isolated molecules, 298.15 K)

## C11H19N3O2 (±0.3 kcal/mol)

| isomer | relative enthalpy (kcal/mol) |
| --- | --- |
| OCC[C@@H]1CC[C@](O)(CCc2nnc[nH]2)C1 | 1.1 |
| OCC[C@@H]1CC[C@@](O)(CCc2nnc[nH]2)C1 | 0.0 |

## C4H10N2O2S (±0.19 kcal/mol)

| isomer | relative enthalpy (kcal/mol) |
| --- | --- |
| CS(=O)(=O)[C@@H]1N[C@H]1CN | 0.0 |
| CS(=O)(=O)[C@@H]1N[C@@H]1CN | 2.9 |

## C9H15F3N4O2SSi (±0.3 kcal/mol)

| isomer | relative enthalpy (kcal/mol) |
| --- | --- |
| C[C@@H](c1nnsn1)[C@@H](OC(F)(F)F)C(=O)N[Si](C)(C)C | 0.0 |
| C[C@@H](c1nnsn1)[C@H](OC(F)(F)F)C(=O)N[Si](C)(C)C | 0.0 |

## C7H13NO (±0.19 kcal/mol)

| isomer | relative enthalpy (kcal/mol) |
| --- | --- |
| C[C@@H]1CCC[C@@H]1C(N)=O | 0.9 |
| C[C@@H]1CCC[C@H]1C(N)=O | 0.0 |

## C8H15NO2 (±0.2 kcal/mol)

| isomer | relative enthalpy (kcal/mol) |
| --- | --- |
| CO[C@@H]1CC[C@@H](NC(C)=O)C1 | 1.4 |
| CO[C@@H]1CC[C@H](NC(C)=O)C1 | 0.0 |

## C11H9F3O4 (±0.8 kcal/mol)

| isomer | relative enthalpy (kcal/mol) |
| --- | --- |
| COC(=O)c1cccc(C(=O)OCC(F)(F)F)c1 | 15.8 |
| COc1ccc(C(=O)CC(=O)OC(F)(F)F)cc1 | 32.6 |
| CC(=O)OOC(=O)Cc1ccc(C(F)(F)F)cc1 | 68.6 |
| O=C(O)C(Cc1ccc(C(F)(F)F)cc1)C(=O)O | 0.0 |
| O=C(COc1ccccc1)OC(=O)CC(F)(F)F | 32.0 |
| O=C(/C=C(\O)Oc1ccccc1)COC(F)(F)F | 36.6 |
| O=C(/C=C/[C@@H](O)OC(F)(F)F)Oc1ccccc1 | 38.7 |
| CC(=O)Oc1cccc(C(=O)OCC(F)(F)F)c1 | 16.2 |
| O=C(O)CC(=O)[C@@H](O)c1ccc(C(F)(F)F)cc1 | 17.2 |
| O=C1OC[C@@H](OC(F)(F)F)[C@@H]1Oc1ccccc1 | 38.8 |
| O=C(O)CC(=O)OCc1ccc(C(F)(F)F)cc1 | 10.1 |
| O=C(O)COC(=O)Cc1ccc(C(F)(F)F)cc1 | 9.9 |

## C7H9FN4O (±0.2 kcal/mol)

| isomer | relative enthalpy (kcal/mol) |
| --- | --- |
| CC(C)O/N=C/c1ncc(F)nn1 | 0.0 |
| CC(C)O/N=C\c1ncc(F)nn1 | 3.6 |

## C14H16N4O4S (±1 kcal/mol)

| isomer | relative enthalpy (kcal/mol) |
| --- | --- |
| CCOCS(=O)(=O)/C(=C/c1cncnn1)c1cc(C)c(O)cn1 | 5.2 |
| CN[C@@H]1CCC[C@H](NC(=O)c2snc3cc([N+](=O)[O-])ccc23)O1 | 0.0 |